Proton affinities, calculated (gas phase, 298.15 K, ±3 kJ/mol)

O=C(O)CNC(=O)NCc1ccccc1

ion formed: atom | proton affinity (kJ/mol)
O=C(O)CNC(=[OH+])NCc1ccccc1: O | 925.3

O=C(O)CNC(=O)NOC(F)(F)F

O=C(O)CNC(=[OH+])NOC(F)(F)F: O | 843.9

O=C(O)CNC(=O)Nc1ccc(C(F)(F)F)cc1

O=C(O)CNC(=[OH+])Nc1ccc(C(F)(F)F)cc1: O | 888.6